Computed enthalpies of homolysis (gas phase, 298.15 K, ±2 kJ/mol)

O=CC(=O)F:

bond	radicals formed	enthalpy of homolysis (kJ/mol)
C-F	O=[C]C=O + [F] (fluorine atom)	481.3
C-H	O=[C]C(=O)F + [H] (hydrogen atom)	378.2
C-C	[CH]=O (formyl radical) + O=[C]F	330.4

FC(F)(F)c1cccc(-c2ccccc2)c1:

bond	radicals formed	enthalpy of homolysis (kJ/mol)
C-F	[F] (fluorine atom) + F[C](F)c1cccc(-c2ccccc2)c1	500.1
C-C	FC(F)(F)c1c[c]ccc1 + [c]1ccccc1 (phenyl radical)	496.1
C-H	FC(F)(F)c1[c]ccc(-c2ccccc2)c1 + [H] (hydrogen atom)	479.0
C-H	FC(F)(F)c1[c]c(-c2ccccc2)ccc1 + [H] (hydrogen atom)	476.8
C-H	FC(F)(F)c1c[c]cc(-c2ccccc2)c1 + [H] (hydrogen atom)	473.7
C-H	FC(F)(F)c1cccc(-c2cc[c]cc2)c1 + [H] (hydrogen atom)	473.2
C-H	FC(F)(F)c1cc[c]c(-c2ccccc2)c1 + [H] (hydrogen atom)	472.5
C-H	FC(F)(F)c1cccc(-c2c[c]ccc2)c1 + [H] (hydrogen atom)	472.0
C-H	FC(F)(F)c1cccc(-c2[c]cccc2)c1 + [H] (hydrogen atom)	471.5
C-C	F[C](F)F + [c]1cccc(-c2ccccc2)c1	462.4

CS(=O)(=O)C1CCC([SiH3])CC1:

bond	radicals formed	enthalpy of homolysis (kJ/mol)
C-H	[CH2]S(=O)(=O)C1CCC([SiH3])CC1 + [H] (hydrogen atom)	436.2
C-H	CS(=O)(=O)C1C[CH]C([SiH3])CC1 + [H] (hydrogen atom)	413.9
C-H	CS(=O)(=O)C1[CH]CC([SiH3])CC1 + [H] (hydrogen atom)	411.3
C-H	CS(=O)(=O)[C]1CCC([SiH3])CC1 + [H] (hydrogen atom)	406.7
C-H	CS(=O)(=O)C1CC[C]([SiH3])CC1 + [H] (hydrogen atom)	397.5
Si-H	CS(=O)(=O)C1CCC([SiH2])CC1 + [H] (hydrogen atom)	387.2
C-Si	CS(=O)(=O)C1CC[CH]CC1 + [SiH3]	348.4
C-S	C[S](=O)=O + [SiH3]C1CC[CH]CC1	302.2
C-S	[CH3] (methyl radical) + O=[S](=O)C1CCC([SiH3])CC1	297.2

CS(=O)(=O)COC(=O)CS(C)(=O)=O:

bond	radicals formed	enthalpy of homolysis (kJ/mol)
C-H	[CH2]S(=O)(=O)CC(=O)OCS(C)(=O)=O + [H] (hydrogen atom)	439.5
C-H	[CH2]S(=O)(=O)COC(=O)CS(C)(=O)=O + [H] (hydrogen atom)	438.7
C-O	CS(=O)(=O)C[O] + CS(=O)(=O)C[C]=O	434.6
C-H	CS(=O)(=O)[CH]C(=O)OCS(C)(=O)=O + [H] (hydrogen atom)	428.8
C-H	CS(=O)(=O)[CH]OC(=O)CS(C)(=O)=O + [H] (hydrogen atom)	428.6
C-C	CS(=O)(=O)CO[C]=O + [CH2]S(C)(=O)=O	409.1
C-O	[CH2]S(C)(=O)=O + CS(=O)(=O)CC([O])=O	388.8
C-S	CS(=O)(=O)COC(=O)C[S](=O)=O + [CH3] (methyl radical)	319.7
C-S	[CH3] (methyl radical) + CS(=O)(=O)CC(=O)OC[S](=O)=O	315.4
C-S	C[S](=O)=O + [CH2]OC(=O)CS(C)(=O)=O	293.0
C-S	[CH2]C(=O)OCS(C)(=O)=O + C[S](=O)=O	284.6

O=[N+]([O-])CNS(=O)(=O)CBr:

bond	radicals formed	enthalpy of homolysis (kJ/mol)
N-H	O=[N+]([O-])C[N]S(=O)(=O)CBr + [H] (hydrogen atom)	452.0
C-H	O=[N+]([O-])CNS(=O)(=O)[CH]Br + [H] (hydrogen atom)	413.1
C-H	O=[N+]([O-])[CH]NS(=O)(=O)CBr + [H] (hydrogen atom)	382.4
C-N	[CH2][N+](=O)[O-] + [NH]S(=O)(=O)CBr	379.7
N-S	[NH]C[N+](=O)[O-] + O=[S](=O)CBr	315.4
C-S	O=[N+]([O-])CN[S](=O)=O + [CH2]Br	296.5
C-Br	[CH2]S(=O)(=O)NC[N+](=O)[O-] + [Br] (bromine atom)	285.7
C-N	O=[N+][O-] + [CH2]NS(=O)(=O)CBr	235.5

COc1ccc(CCC(Br)C(F)F)cc1:

bond	radicals formed	enthalpy of homolysis (kJ/mol)
C-F	COc1ccc(CCC(Br)[CH]F)cc1 + [F] (fluorine atom)	489.7
C-H	COc1[c]cc(CCC(Br)C(F)F)cc1 + [H] (hydrogen atom)	470.7
C-H	COc1c[c]c(CCC(Br)C(F)F)cc1 + [H] (hydrogen atom)	469.7
C-C	COc1cc[c]cc1 + [CH2]CC(Br)C(F)F	440.0
C-O	C[O] (methoxy radical) + FC(F)C(Br)CCc1cc[c]cc1	426.0
C-H	COc1ccc(CCC(Br)[C](F)F)cc1 + [H] (hydrogen atom)	418.7
C-H	COc1ccc(CC[C](Br)C(F)F)cc1 + [H] (hydrogen atom)	411.7
C-H	[CH2]Oc1ccc(CCC(Br)C(F)F)cc1 + [H] (hydrogen atom)	408.3
C-H	COc1ccc(C[CH]C(Br)C(F)F)cc1 + [H] (hydrogen atom)	405.9
C-C	[CH2]Cc1ccc(OC)cc1 + FC(F)[CH]Br	387.9
C-C	COc1ccc(CC[CH]Br)cc1 + F[CH]F	387.9
C-H	COc1ccc([CH]CC(Br)C(F)F)cc1 + [H] (hydrogen atom)	371.5
C-C	[CH2]c1ccc(OC)cc1 + [CH2]C(Br)C(F)F	324.3
C-Br	COc1ccc(CC[CH]C(F)F)cc1 + [Br] (bromine atom)	297.2
C-O	[CH3] (methyl radical) + [O]c1ccc(CCC(Br)C(F)F)cc1	269.7

CC(C)C1CC(=O)N(N)C1:

bond	radicals formed	enthalpy of homolysis (kJ/mol)
C-H	[CH2]C(C)C1CC(=O)N(N)C1 + [H] (hydrogen atom)	426.7
C-H	C[C](C)C1CC(=O)N(N)C1 + [H] (hydrogen atom)	409.2
C-H	CC(C)[C]1CC(=O)N(N)C1 + [H] (hydrogen atom)	408.4
C-H	CC(C)C1[CH]C(=O)N(N)C1 + [H] (hydrogen atom)	398.7
C-H	CC(C)C1[CH]N(N)C(=O)C1 + [H] (hydrogen atom)	394.2
C-C	[CH3] (methyl radical) + C[CH]C1CC(=O)N(N)C1	372.0
C-C	C[CH]C (isopropyl radical) + NN1C[CH]CC1=O	363.5
N-H	CC(C)C1CC(=O)N([NH])C1 + [H] (hydrogen atom)	343.9
N-N	CC(C)C1C[N]C(=O)C1 + [NH2] (amino radical)	318.4

COc1ccc(NC(C)=O)nn1:

bond	radicals formed	enthalpy of homolysis (kJ/mol)
C-H	COc1[c]cc(NC(C)=O)nn1 + [H] (hydrogen atom)	474.4
C-H	COc1c[c]c(NC(C)=O)nn1 + [H] (hydrogen atom)	473.1
C-N	COc1cc[c]nn1 + CC([NH])=O	466.4
C-O	C[O] (methoxy radical) + CC(=O)Nc1cc[c]nn1	440.3
N-H	COc1ccc([N]C(C)=O)nn1 + [H] (hydrogen atom)	433.6
C-H	[CH2]Oc1ccc(NC(C)=O)nn1 + [H] (hydrogen atom)	413.9
C-H	[CH2]C(=O)Nc1ccc(OC)nn1 + [H] (hydrogen atom)	410.0
C-C	COc1ccc(N[C]=O)nn1 + [CH3] (methyl radical)	372.7
C-N	COc1ccc([NH])nn1 + C[C]=O (acetyl radical)	360.3
C-O	[CH3] (methyl radical) + CC(=O)Nc1ccc([O])nn1	299.9